# Enthalpies of isomers, calculated (isolated molecules, 298.15 K)

## C10H13N3 (±1 kJ/mol)

{"isomer": "c1nnc2c(n1)C[C@@H]1CCCC[C@@H]21", "enthalpy_above_the_lowest_of_these_kj_per_mol": 6}
{"isomer": "c1nnc2c(n1)C[C@@H]1CCCC[C@H]21", "enthalpy_above_the_lowest_of_these_kj_per_mol": 0}

## C6H12OS (±0.8 kJ/mol)

{"isomer": "CC/C=C\\[C@@H](O)SC", "enthalpy_above_the_lowest_of_these_kj_per_mol": 8}
{"isomer": "CC/C=C/[C@@H](O)SC", "enthalpy_above_the_lowest_of_these_kj_per_mol": 0}

## C8H16N2O2S (±1 kJ/mol)

{"isomer": "CS(=O)(=O)[C@@H]1C[C@@H]2NCC[C@@H]2CN1", "enthalpy_above_the_lowest_of_these_kj_per_mol": 6}
{"isomer": "CS(=O)(=O)[C@@H]1C[C@@H]2NCC[C@H]2CN1", "enthalpy_above_the_lowest_of_these_kj_per_mol": 9}
{"isomer": "CS(=O)(=O)[C@@H]1C[C@H]2NCC[C@@H]2CN1", "enthalpy_above_the_lowest_of_these_kj_per_mol": 16}
{"isomer": "CS(=O)(=O)[C@@H]1C[C@H]2NCC[C@H]2CN1", "enthalpy_above_the_lowest_of_these_kj_per_mol": 0}

## C13H23BBrNO4S2 (±1.3 kJ/mol)

{"isomer": "O=S(=O)(N[C@@H]1CCCCS1)[C@@]12CC[C@@H](B(O)O)C[C@@H]1[C@@H](Br)C2", "enthalpy_above_the_lowest_of_these_kj_per_mol": 0}
{"isomer": "O=S(=O)(N[C@@H]1CCCCS1)[C@@]12CC[C@H](B(O)O)C[C@@H]1[C@H](Br)C2", "enthalpy_above_the_lowest_of_these_kj_per_mol": 11}

## C5H12N2O3S (±0.9 kJ/mol)

{"isomer": "NS(=O)(=O)[C@@H]1CN[C@@H]1CCO", "enthalpy_above_the_lowest_of_these_kj_per_mol": 10}
{"isomer": "NS(=O)(=O)[C@@H]1CN[C@H]1CCO", "enthalpy_above_the_lowest_of_these_kj_per_mol": 0}

## C9H20N3O2P (±3 kJ/mol)

{"isomer": "CP(C)[C@@]1(N)O[C@@H]2C[C@@H](N)[C@@H]2CN1CO", "enthalpy_above_the_lowest_of_these_kj_per_mol": 96}
{"isomer": "CC(=O)N[C@@]1(N)C[C@@H]([P@](C)CCCO)N1", "enthalpy_above_the_lowest_of_these_kj_per_mol": 0}

## C16H26N5OP (±4 kJ/mol)

{"isomer": "CC[C@@H]1CN[C@@H]2[C@H]1CC[C@H](NC(=O)c1ccnnn1)[C@@H]2P(C)C", "enthalpy_above_the_lowest_of_these_kj_per_mol": 195}
{"isomer": "CP(C)c1ncc2c(n1)N(C(=O)NC1(C)CCCCCC1)CN2", "enthalpy_above_the_lowest_of_these_kj_per_mol": 0}

## C5H6N2O3 (±0.8 kJ/mol)

{"isomer": "N#C[C@@H]1CO[C@H]([N+](=O)[O-])C1", "enthalpy_above_the_lowest_of_these_kj_per_mol": 5}
{"isomer": "N#C[C@@H]1CO[C@@H]([N+](=O)[O-])C1", "enthalpy_above_the_lowest_of_these_kj_per_mol": 0}